## Tautomers (calculated, isolated molecules, 298.15 K, from a machine-learned potential, ±2 kJ/mol)

tautomer A,tautomer B,ΔH (A to B) (kJ/mol),ΔG (A to B) (kJ/mol),B at equilibrium (%)
CN1CCC(O)CC1=O,CN1CCC(O)C=C1O,91,91,<1
CN1CCC(S(C)(=O)=O)CC1=O,CN1CCC(S(C)(=O)=O)C=C1O,86,89,<1
CN1CCC(S)CC1=O,CN1CCC(S)C=C1O,90,93,<1
CN1CCCCC1=O,CN1CCCC=C1O,99,102,<1
COC(=O)C1CCN(Br)C(=O)C1,COC(O)=C1C=C(O)N(Br)CC1,175,173,<1
COC(=O)C1CCN(Br)C(=O)C1,COC(=O)C1C=C(O)N(Br)CC1,79,80,<1
COC(=O)C1CCN(Br)C(=O)C1,COC(O)=C1CCN(Br)C(=O)C1,111,110,<1
COC(=O)C1CCN(C(=O)OC)C(=O)C1,COC(=O)C1C=C(O)N(C(=O)OC)CC1,40,44,<1
COC(=O)C1CCN(C(=O)OC)C(=O)C1,COC(=O)N1CCC(=C(O)OC)CC1=O,110,110,<1
COC(=O)C1CCN(C(=O)OC)C(=O)C1,COC(=O)N1CCC(=C(O)OC)C=C1O,137,138,<1